Reaction energies (computed, isolated molecules, 298.15 K, from a machine-learned potential, ±0.7 kcal/mol)

reaction	type	ΔH (kcal/mol)	Gibbs energy of reaction (kcal/mol)	log10 K
CC(O)(Br)C(Br)c1ccncc1 = CC(O)=Cc1ccncc1 + bromine, BrBr	reverse of the addition of bromine to the C=C bond	22.9	10.9	-8.0
CC(O)=Cc1ccncc1Cl + hydrogen chloride, Cl = CC(O)=Cc1ccncc1 + chlorine, ClCl	reverse of the chlorination of the aromatic ring	28.7	28.2	-20.7
CCCCCC(=O)SCCC#N = N#CCCSC(=O)CC1CCC1 + hydrogen, [H][H]	reverse of the opening of the four-membered ring with hydrogen	33.5	26.7	-19.5
CC(=O)SCCC#N + methylcyclobutane, CC1CCC1 = N#CCCSC(=O)CC1CCC1 + methane, C	reverse of the exchange of groups with methane	-3.6	-0.2	0.1
CC(=O)NC(Cl)CCOO = CC(=O)NC=CCOO + hydrogen chloride, Cl	reverse of the addition of hydrogen chloride to the C=C bond	14.5	2.9	-2.1
ethane, CC + O=CNC=CCOO = CC(=O)NC=CCOO + methane, C	reverse of the exchange of groups with methane	-9.6	-9.2	6.7
CNC(=O)C1CCC(C=O)CC1 + water, O = O=CC1CCC(C(=O)O)CC1 + methylamine, CN	reverse of the condensation of the acid with methylamine	6.6	6.2	-4.5
COC(=O)C1CCC(C=O)CC1 + water, O = O=CC1CCC(C(=O)O)CC1 + methanol, CO	reverse of the esterification with methanol	5.0	3.7	-2.7
CC(=O)NN1CCOCC1Cl + hydrogen chloride, Cl = CC(=O)NN1CCOCC1 + chlorine, ClCl	reverse of the chlorination of a saturated carbon	30.9	30.1	-22.1
ethane, CC + O=CNN1CCOCC1 = CC(=O)NN1CCOCC1 + methane, C	reverse of the exchange of groups with methane	-8.7	-8.2	6.0
O=C(Cl)C(Cl)c1ccco1 + hydrogen chloride, Cl = O=C(Cl)Cc1ccco1 + chlorine, ClCl	reverse of the chlorination of a saturated carbon	23.5	22.8	-16.7
O=C(Cl)Cc1ccc([N+](=O)[O-])o1 + water, O = O=C(Cl)Cc1ccco1 + nitric acid, O[N+](=O)[O-]	reverse of the nitration of the aromatic ring with nitric acid	24.3	22.7	-16.7
C#Cc1cc(OC(=O)CCl)n[nH]1 + hydrogen chloride, Cl = C#Cc1cc(OC(C)=O)n[nH]1 + chlorine, ClCl	reverse of the chlorination of a saturated carbon	22.6	21.7	-15.9
C#Cc1[nH]nc(OC(C)=O)c1[N+](=O)[O-] + water, O = C#Cc1cc(OC(C)=O)n[nH]1 + nitric acid, O[N+](=O)[O-]	reverse of the nitration of the aromatic ring with nitric acid	24.4	22.6	-16.6
C=Cc1cc(Cl)nc([N+](=O)[O-])c1 + water, O = C=Cc1ccnc(Cl)c1 + nitric acid, O[N+](=O)[O-]	reverse of the nitration of the aromatic ring with nitric acid	27.4	26.0	-19.1
CC(Cl)c1ccnc(Cl)c1 = C=Cc1ccnc(Cl)c1 + hydrogen chloride, Cl	reverse of the addition of hydrogen chloride to the C=C bond	13.7	2.7	-2.0